Conformers, computed (gas phase, atoms numbered as in the SMILES, hydrogens last, ±0.4 kJ/mol)

CC(=O)c1cccc(C=O)n1

conformer: shape | energy above the lowest (kJ/mol)
1: C1-C2-C4-C5 180°; C7-C8-C9-O10 1° | 0.0
2: C1-C2-C4-C5 -180°; C7-C8-C9-O10 180° | 15.7
3: C1-C2-C4-C5 1°; C7-C8-C9-O10 0° | 23.0

CC(=O)c1cccc(CN)n1

1: C1-C2-C4-C5 178°; C7-C8-C9-N10 -129°; C8-C9-N10-H20 62° | 0.0
2: C1-C2-C4-C5 -180°; C7-C8-C9-N10 -23°; C8-C9-N10-H20 -72° | 0.2
3: C1-C2-C4-C5 -180°; C7-C8-C9-N10 -92°; C8-C9-N10-H20 65° | 9.9
4: C1-C2-C4-C5 5°; C7-C8-C9-N10 -166°; C8-C9-N10-H20 -50° | 21.9
5: C1-C2-C4-C5 -8°; C7-C8-C9-N10 -22°; C8-C9-N10-H20 -75° | 22.7

CC(=O)c1cccc(CO)n1

1: C1-C2-C4-C5 -180°; C7-C8-C9-O10 180°; C8-C9-O10-H20 0°; hydrogen bond O10-H···N11 1.98 Å | 0.0
2: C1-C2-C4-C5 178°; C7-C8-C9-O10 -1°; C8-C9-O10-H20 -179° | 6.4
3: C1-C2-C4-C5 0°; C7-C8-C9-O10 -180°; C8-C9-O10-H20 -1°; hydrogen bond O10-H···N11 1.98 Å | 18.9